# Computed dissociation curves of [Cl-] and CCCC, Cl···C (isolated molecules, molecules kept rigid in the shapes that they have in contact, zero with the same shapes far apart, ±0.004 eV)

{"distance_angstrom": 3.13, "energy_ev": -0.228}
{"distance_angstrom": 3.33, "energy_ev": -0.308}
{"distance_angstrom": 3.53, "energy_ev": -0.327}
{"distance_angstrom": 3.73, "energy_ev": -0.315}
{"distance_angstrom": 3.93, "energy_ev": -0.289}
{"distance_angstrom": 4.23, "energy_ev": -0.242}
{"distance_angstrom": 4.53, "energy_ev": -0.197}
{"distance_angstrom": 5.03, "energy_ev": -0.138}
{"distance_angstrom": 5.53, "energy_ev": -0.097}
{"distance_angstrom": 6.53, "energy_ev": -0.050}
{"distance_angstrom": 7.53, "energy_ev": -0.026}
{"distance_angstrom": 9.53, "energy_ev": -0.011}